Computed vibrations (isolated molecules, harmonic)

O=C(/C=C\C[N+](=O)[O-])CC1CC1, C8H11NO3

Vibrational wavenumbers, cm⁻¹: 16, 24, 53, 68, 84, 118, 176, 224, 280, 329, 354, 373, 475, 506, 559, 608, 690, 711, 771, 784, 819, 849, 888, 909, 952, 968, 971, 1009, 1023, 1053, 1073, 1077, 1101, 1133, 1162, 1201, 1232, 1234, 1238, 1266, 1313, 1346, 1407, 1430, 1442, 1451, 1460, 1477, 1522, 1616, 1671, 1747, 3013, 3051, 3095, 3143, 3148, 3166, 3179, 3182, 3204, 3230, 3244
Zero-point energy: 5.015 eV
Entropy at 298.15 K (vibrations below 60 cm^-1 counted as 60): 467.3 J/(mol K)
Rotational constants (GHz): 3.312, 0.314, 0.299

C#Cc1nc(C=O)cs1, C6H3NOS

Vibrational wavenumbers, cm⁻¹: 90, 119, 171, 207, 233, 391, 427, 470, 530, 571, 640, 655, 682, 706, 727, 794, 895, 991, 1015, 1131, 1177, 1322, 1419, 1480, 1523, 1755, 2175, 2987, 3262, 3460
Zero-point energy: 1.984 eV
Entropy at 298.15 K (vibrations below 60 cm^-1 counted as 60): 373.1 J/(mol K)
Rotational constants (GHz): 3.639, 0.880, 0.708

NC[C@@H]1N[C@@H]1Cc1ccccc1, C10H14N2

Vibrational wavenumbers, cm⁻¹: 26, 42, 82, 90, 150, 235, 254, 305, 309, 403, 411, 456, 504, 520, 620, 629, 712, 756, 788, 835, 851, 861, 866, 900, 934, 961, 987, 989, 1005, 1009, 1019, 1041, 1051, 1079, 1101, 1150, 1172, 1180, 1199, 1200, 1232, 1239, 1272, 1277, 1321, 1328, 1339, 1366, 1389, 1446, 1479, 1489, 1501, 1510, 1533, 1632, 1654, 1656, 3022, 3048, 3074, 3105, 3131, 3148, 3169, 3179, 3188, 3196, 3207, 3498, 3526, 3586
Zero-point energy: 6.163 eV
Entropy at 298.15 K (vibrations below 60 cm^-1 counted as 60): 440.9 J/(mol K)
Rotational constants (GHz): 2.915, 0.403, 0.379

CC(C)c1nnc2cc(O)ncc2n1, C9H10N4O

Vibrational wavenumbers, cm⁻¹: 36, 57, 147, 157, 177, 233, 251, 270, 290, 346, 421, 432, 443, 460, 469, 504, 514, 567, 614, 652, 693, 755, 797, 833, 849, 880, 917, 930, 937, 954, 976, 987, 1064, 1118, 1145, 1178, 1196, 1222, 1254, 1293, 1335, 1339, 1365, 1393, 1406, 1415, 1425, 1486, 1494, 1496, 1506, 1509, 1521, 1578, 1616, 1670, 3035, 3046, 3052, 3113, 3124, 3128, 3129, 3186, 3228, 3796
Zero-point energy: 5.109 eV
Entropy at 298.15 K (vibrations below 60 cm^-1 counted as 60): 446.6 J/(mol K)
Rotational constants (GHz): 2.020, 0.387, 0.340

N#Cc1ccc(C(=S)C[N+](=O)[O-])cc1, C9H6N2O2S

Vibrational wavenumbers, cm⁻¹: 36, 42, 58, 72, 118, 131, 215, 220, 276, 368, 380, 406, 419, 487, 526, 551, 570, 586, 651, 672, 731, 759, 809, 851, 861, 927, 942, 983, 999, 1034, 1060, 1135, 1194, 1204, 1218, 1229, 1308, 1317, 1336, 1357, 1401, 1441, 1473, 1542, 1602, 1616, 1652, 2282, 3101, 3170, 3200, 3205, 3217, 3218
Zero-point energy: 3.729 eV
Entropy at 298.15 K (vibrations below 60 cm^-1 counted as 60): 471.7 J/(mol K)
Rotational constants (GHz): 1.033, 0.377, 0.300

C=C[C@@H](N/C=C\F)c1ccccc1, C11H12FN

Vibrational wavenumbers, cm⁻¹: 29, 50, 68, 70, 117, 154, 195, 238, 279, 370, 396, 411, 437, 521, 541, 614, 626, 682, 693, 712, 718, 769, 813, 838, 864, 897, 933, 947, 968, 993, 1008, 1014, 1018, 1022, 1049, 1095, 1118, 1159, 1173, 1189, 1196, 1231, 1266, 1303, 1312, 1323, 1345, 1376, 1388, 1459, 1488, 1490, 1531, 1634, 1652, 1692, 1739, 2982, 3145, 3162, 3171, 3181, 3190, 3199, 3207, 3214, 3240, 3264, 3567
Zero-point energy: 5.563 eV
Entropy at 298.15 K (vibrations below 60 cm^-1 counted as 60): 465.0 J/(mol K)
Rotational constants (GHz): 1.134, 0.484, 0.383